## Calculated enthalpies of homolysis (isolated molecules, 298.15 K, from a machine-learned potential, ±0.5 kcal/mol)

### O=C(O)COC(=O)NCCl

bond	radicals formed	enthalpy of homolysis (kcal/mol)
O-H	[O]C(=O)COC(=O)NCCl + hydrogen atom, [H]	111.6
N-H	O=C(O)COC(=O)[N]CCl + hydrogen atom, [H]	111.0
C-O	O=[C]COC(=O)NCCl + hydroxyl radical, [OH]	109.3
C-N	O=[C]OCC(=O)O + [NH]CCl	103.3
C-O	[O]CC(=O)O + O=[C]NCCl	102.0
C-H	O=C(O)COC(=O)N[CH]Cl + hydrogen atom, [H]	96.8
C-N	[NH]C(=O)OCC(=O)O + [CH2]Cl	95.8
C-H	O=C(O)[CH]OC(=O)NCCl + hydrogen atom, [H]	92.8
C-C	O=[C]O + [CH2]OC(=O)NCCl	90.0
C-O	[CH2]C(=O)O + [O]C(=O)NCCl	84.4
C-Cl	[CH2]NC(=O)OCC(=O)O + chlorine atom, [Cl]	79.1

### O=C(O)COC(=O)NCF

bond	radicals formed	enthalpy of homolysis (kcal/mol)
O-H	[O]C(=O)COC(=O)NCF + hydrogen atom, [H]	111.5
C-F	[CH2]NC(=O)OCC(=O)O + fluorine atom, [F]	110.0
N-H	O=C(O)COC(=O)[N]CF + hydrogen atom, [H]	110.0
C-O	O=[C]COC(=O)NCF + hydroxyl radical, [OH]	109.3
C-N	O=[C]OCC(=O)O + [NH]CF	102.8
C-N	[NH]C(=O)OCC(=O)O + [CH2]F	101.9
C-O	[O]CC(=O)O + O=[C]NCF	101.4
C-H	O=C(O)COC(=O)N[CH]F + hydrogen atom, [H]	99.6
C-H	O=C(O)[CH]OC(=O)NCF + hydrogen atom, [H]	93.6
C-C	O=[C]O + [CH2]OC(=O)NCF	89.6
C-O	[CH2]C(=O)O + [O]C(=O)NCF	83.7